**Calculated conformers (isolated molecules, atoms numbered as in the SMILES, hydrogens last, from a machine-learned potential, ±0.4 kJ/mol)**

**Cc1cncc(NC(=O)CNS(=O)(=O)c2cccc3conc23)n1**

{"conformer": "1", "shape": "C5-C6-N7-C8 -8°; C6-N7-C8-O9 12°; N7-C8-C10-N11 169°; C8-C10-N11-S12 -95°; C10-N11-S12-O13 -43°", "relative_energy_kj_per_mol": 0.00}
{"conformer": "2", "shape": "C5-C6-N7-C8 -2°; C6-N7-C8-O9 3°; N7-C8-C10-N11 10°; C8-C10-N11-S12 95°; C10-N11-S12-O13 -50°", "relative_energy_kj_per_mol": 2.20}
{"conformer": "3", "shape": "C5-C6-N7-C8 -10°; C6-N7-C8-O9 7°; N7-C8-C10-N11 71°; C8-C10-N11-S12 -152°; C10-N11-S12-O13 -1°; hydrogen bond N7-H···N22 2.03 Å", "relative_energy_kj_per_mol": 6.96}
{"conformer": "4", "shape": "C5-C6-N7-C8 -178°; C6-N7-C8-O9 -174°; N7-C8-C10-N11 59°; C8-C10-N11-S12 64°; C10-N11-S12-O13 39°; hydrogen bond N11-H···N24 2.16 Å", "relative_energy_kj_per_mol": 7.11}
{"conformer": "5", "shape": "C5-C6-N7-C8 1°; C6-N7-C8-O9 2°; N7-C8-C10-N11 -164°; C8-C10-N11-S12 -157°; C10-N11-S12-O13 -178°", "relative_energy_kj_per_mol": 11.08}

**Cc1cncc(NC[C@@H](O)c2cn(C)cc2[N+](=O)[O-])n1**

{"conformer": "1", "shape": "C5-C6-N7-C8 -178°; C6-N7-C8-C9 64°; N7-C8-C9-O10 -92°; C8-C9-O10-H30 40°; C8-C9-C11-C12 -114°; hydrogen bond O10-H···N20 1.90 Å", "relative_energy_kj_per_mol": 0.00}
{"conformer": "2", "shape": "C5-C6-N7-C8 179°; C6-N7-C8-C9 -126°; N7-C8-C9-O10 -53°; C8-C9-O10-H30 -173°; C8-C9-C11-C12 4°; hydrogen bond O10-H···O19 1.93 Å", "relative_energy_kj_per_mol": 0.22}
{"conformer": "3", "shape": "C5-C6-N7-C8 166°; C6-N7-C8-C9 178°; N7-C8-C9-O10 57°; C8-C9-O10-H30 -170°; C8-C9-C11-C12 -1°; hydrogen bond O10-H···O19 1.99 Å", "relative_energy_kj_per_mol": 5.70}
{"conformer": "4", "shape": "C5-C6-N7-C8 -167°; C6-N7-C8-C9 75°; N7-C8-C9-O10 58°; C8-C9-O10-H30 70°; C8-C9-C11-C12 109°; hydrogen bond O10-H···O18 1.95 Å", "relative_energy_kj_per_mol": 6.41}
{"conformer": "5", "shape": "C5-C6-N7-C8 167°; C6-N7-C8-C9 175°; N7-C8-C9-O10 54°; C8-C9-O10-H30 70°; C8-C9-C11-C12 107°; hydrogen bond O10-H···O19 1.93 Å", "relative_energy_kj_per_mol": 8.03}

**Cc1cncc2c1[C@@H](C)[C@@H](N)[C@@H](Br)C2**

{"conformer": "1", "shape": "C8-C10-N11-H25 -66°", "relative_energy_kj_per_mol": 0.00}
{"conformer": "2", "shape": "C8-C10-N11-H25 78°", "relative_energy_kj_per_mol": 1.56}
{"conformer": "3", "shape": "C8-C10-N11-H25 177°", "relative_energy_kj_per_mol": 2.13}
{"conformer": "4", "shape": "C8-C10-N11-H25 69°", "relative_energy_kj_per_mol": 3.03}

**Cc1cncc2c1[C@@H](C)[C@@H](N)[C@H](Br)C2**

{"conformer": "1", "shape": "C8-C10-N11-H25 72°", "relative_energy_kj_per_mol": 0.00}
{"conformer": "2", "shape": "C8-C10-N11-H25 -51°", "relative_energy_kj_per_mol": 14.29}
{"conformer": "3", "shape": "C8-C10-N11-H25 43°", "relative_energy_kj_per_mol": 15.54}
{"conformer": "4", "shape": "C8-C10-N11-H25 -177°", "relative_energy_kj_per_mol": 16.59}
{"conformer": "5", "shape": "C8-C10-N11-H25 173°", "relative_energy_kj_per_mol": 26.79}